Conformers of NCN1CCC(N)CC1 (computed, gas phase, atoms numbered as in the SMILES, hydrogens last, from a machine-learned potential, ±0.1 kcal/mol)

conformer: shape | relative energy (kcal/mol)
1: H10-N1-C2-N3 -49°; N1-C2-N3-C4 -70°; C5-C6-N7-H19 179°; C2 on N3 equatorial; N7 on C6 equatorial | 0.00
2: H10-N1-C2-N3 172°; N1-C2-N3-C4 -68°; C5-C6-N7-H19 60°; C2 on N3 equatorial; N7 on C6 equatorial | 0.49
3: H10-N1-C2-N3 70°; N1-C2-N3-C4 -70°; C5-C6-N7-H19 179°; C2 on N3 equatorial; N7 on C6 axial | 0.66
4: H10-N1-C2-N3 70°; N1-C2-N3-C4 168°; C5-C6-N7-H19 -58°; C2 on N3 equatorial; N7 on C6 axial | 1.36
5: H10-N1-C2-N3 -81°; N1-C2-N3-C4 -61°; C5-C6-N7-H19 -177°; C2 on N3 equatorial; N7 on C6 axial | 2.34